Computed positions (Å), relaxed molecules. Atoms in no particular order

atom  x (Å)  y (Å)  z (Å)
H1    -1.90  0.81   -1.05
C2    -1.29  1.38   0.98
H3    -0.28  -1.31  -2.19
C4    -0.35  -0.43  -0.25
C5    -1.39  0.08   1.80
O6    1.45   -0.37  -1.87
H7    -0.46  1.97   1.35
H8    -2.42  -0.27  1.87
C9    0.38   -1.13  -1.35
H10   2.89   -1.17  -0.61
H11   -0.23  -1.84  1.35
H12   0.75   -2.10  -0.99
H13   -2.19  2.00   1.05
H14   3.29   0.35   -1.43
H15   2.16   0.35   -0.05
H16   -1.02  0.20   2.82
H17   -0.33  1.62   -1.00
C18   -0.56  -0.88  0.99
C19   -0.98  0.93   -0.46
C20   2.50   -0.20  -0.94

Bonds of each atom but hydrogen, with their lengths:
C2: C5 1.54, H7 1.08, H13 1.10, C19 1.54
C4: C9 1.49, C18 1.34, C19 1.51
C5: C2 1.54, H8 1.09, H16 1.09, C18 1.51
O6: C9 1.41, C20 1.41
C9: H3 1.08, C4 1.49, O6 1.41, H12 1.10
C18: C4 1.34, C5 1.51, H11 1.08
C19: H1 1.10, C2 1.54, C4 1.51, H17 1.09
C20: O6 1.41, H10 1.10, H14 1.08, H15 1.10

Double bond: C4=C18

SMILES: COCC1=CCCC1

Atoms in the order of the SMILES: C20, O6, C9, C4, C18, C5, C2, C19

atom  x (Å)  y (Å)  z (Å)
C1    0.98   1.38   1.75
H2    2.38   2.94   1.89
C3    1.16   -1.75  0.21
C4    -1.83  0.61   -0.49
C5    -3.61  -0.15  1.35
H6    1.92   -0.87  -2.85
H7    -2.35  0.82   -1.43
C8    0.19   -0.05  -1.85
C9    1.52   2.56   2.42
C10   -2.81  0.21   0.52
H11   0.80   0.78   -1.49
C12   0.54   0.39   1.21
H13   -1.28  -1.38  -1.05
H14   -0.37  0.31   -2.72
C15   1.62   -1.94  -1.03
C16   -0.77  -0.46  -0.74
H17   0.52   -1.93  -2.86
H18   -4.31  -0.46  2.08
H19   -0.66  -1.30  1.23
C20   1.08   -1.22  -2.24
C21   0.02   -0.81  0.53
H22   2.42   -2.64  -1.19
H23   1.61   -2.27  1.04
H24   -1.35  1.54   -0.18
H25   0.77   3.35   2.46
H26   1.82   2.32   3.43

Bonds of each atom but hydrogen, with their lengths:
C1: C9 1.46, C12 1.21
C3: C15 1.34, C21 1.51, H23 1.08
C4: H7 1.09, C10 1.46, C16 1.53, H24 1.09
C5: C10 1.21, H18 1.06
C8: H11 1.09, H14 1.10, C16 1.52, C20 1.52
C9: C1 1.46, H2 1.08, H25 1.09, H26 1.08
C10: C4 1.46, C5 1.21
C12: C1 1.21, C21 1.47
C15: C3 1.34, C20 1.51, H22 1.07
C16: C4 1.53, C8 1.52, H13 1.10, C21 1.54
C20: H6 1.10, C8 1.52, C15 1.51, H17 1.10
C21: C3 1.51, C12 1.47, C16 1.54, H19 1.09

Double bond: C3=C15
Triple bonds: C1#C12, C5#C10

SMILES: C#CC[C@H]1CCC=C[C@H]1C#CC

Atoms in the order of the SMILES: C5, C10, C4, C16, C8, C20, C15, C3, C21, C12, C1, C9